Distorted molecules: calculated forces (hartree/bohr, ±0.00018) and positions (bohr); atoms in the order of the SMILES, hydrogens last

## CC(=O)OCC=C=CC(=O)O

Energy above the relaxed shape: 0.0439 hartree

atom Fx Fy Fz x y z
C1 0.0596 -0.0448 -0.0941 -6.665 -0.631 -1.188
C2 0.0399 0.0368 -0.0423 -4.202 0.515 -2.127
O3 -0.0233 -0.0147 0.0594 -3.519 0.795 -4.362
O4 -0.0861 -0.0386 -0.0147 -2.622 1.519 -0.182
C5 0.0379 0.0238 0.0132 -0.461 2.672 -0.957
C6 0.0396 0.0059 0.0187 1.463 0.705 -1.491
C7 0.0161 0.0254 0.0272 3.502 0.165 -0.172
C8 -0.0551 -0.0168 -0.0232 5.558 0.031 1.344
C9 -0.0188 -0.0025 -0.0282 5.593 -1.815 3.438
O10 0.0002 -0.0088 0.0183 7.447 -2.161 4.675
O11 0.0401 -0.0124 0.0509 3.330 -3.171 3.588
H12 0.0076 0.0055 0.0159 -7.876 -1.008 -2.859
H13 -0.0011 -0.0211 0.0110 -6.083 -2.352 -0.349
H14 -0.0470 0.0626 0.0719 -7.350 0.492 0.090
H15 0.0059 0.0022 0.0009 0.104 3.721 0.715
H16 -0.0041 -0.0104 -0.0058 -0.677 4.092 -2.442
H17 -0.0138 -0.0234 -0.0395 1.365 -0.335 -3.128
H18 0.0134 0.0078 0.0000 7.236 1.015 0.886
H19 -0.0112 0.0237 -0.0396 3.644 -4.267 5.161

## CC(=O)O[C@H](CP(C)C)c1ccccc1

Energy above the relaxed shape: 0.2154 hartree

atom Fx Fy Fz x y z
C1 0.0077 -0.0138 0.0006 3.976 -6.809 2.550
C2 0.0613 0.1931 0.0483 3.858 -4.110 2.341
O3 -0.0346 -0.1281 -0.0217 5.126 -2.091 3.405
O4 -0.0526 -0.0662 -0.0461 2.262 -3.223 0.713
C5 -0.0047 0.0082 0.0365 1.757 -0.642 0.301
C6 -0.1037 0.0222 -0.0463 0.379 0.349 2.565
P7 0.0158 -0.0052 -0.0005 -0.430 3.890 2.261
C8 0.0220 -0.0261 -0.0328 -3.386 4.020 0.571
C9 0.0204 0.0107 0.0766 -1.795 4.238 5.306
C10 0.0034 -0.0435 -0.0480 0.449 -0.073 -2.094
C11 0.0383 -0.0296 0.1637 1.531 1.513 -3.916
C12 -0.1024 -0.0086 -0.1272 0.603 2.042 -6.010
C13 -0.1638 -0.0953 -0.0533 -1.478 0.689 -6.701
C14 0.2069 0.1357 0.0584 -2.900 -1.398 -5.264
C15 -0.0501 -0.0420 0.0032 -1.473 -1.639 -2.952
H16 0.0170 -0.0030 0.0104 5.561 -7.380 3.626
H17 -0.0099 -0.0015 -0.0030 2.325 -7.574 3.459
H18 -0.0049 -0.0110 -0.0052 4.206 -7.451 0.632
H19 0.0406 0.0309 -0.0097 3.547 0.107 0.441
H20 0.0413 0.0109 0.0013 -1.676 -0.554 2.643
H21 0.0293 -0.0100 0.0431 1.233 0.202 4.285
H22 -0.0183 -0.0200 0.0171 -4.682 2.601 1.082
H23 -0.0019 0.0219 -0.0013 -4.333 5.778 0.609
H24 -0.0078 0.0130 -0.0049 -2.845 3.415 -1.336
H25 -0.0381 -0.0049 -0.0327 -0.146 4.213 6.872
H26 0.0068 -0.0036 -0.0106 -2.683 6.098 5.655
H27 0.0134 -0.0005 -0.0064 -3.310 2.896 5.869
H28 0.0592 0.0396 0.0197 2.854 2.615 -3.124
H29 0.0335 0.0461 -0.0297 0.793 3.512 -7.218
H30 0.0622 0.0270 0.0332 -2.999 0.698 -8.517
H31 -0.0833 -0.0554 -0.0353 -4.355 -2.324 -5.859
H32 -0.0032 0.0090 0.0024 -1.923 -3.270 -1.750

## C=C(C)c1ccc(OC(C)=O)o1

Energy above the relaxed shape: 0.2350 hartree

atom Fx Fy Fz x y z
C1 -0.1056 -0.1909 -0.0951 -2.749 -2.623 -4.523
C2 -0.0293 0.1108 -0.1019 -2.240 -0.383 -4.246
C3 0.0873 -0.1448 -0.1456 -2.651 1.613 -6.132
C4 0.1587 0.1189 0.2630 -1.016 0.403 -2.342
C5 -0.0922 -0.0128 -0.1990 0.200 2.865 -1.304
C6 0.0456 0.0657 0.0753 1.209 2.706 0.969
C7 -0.0720 -0.1652 -0.0287 0.987 0.391 1.670
O8 0.0663 0.0493 0.0881 1.127 -1.451 3.442
C9 -0.0075 0.1453 -0.0425 2.603 -0.595 5.780
C10 0.0061 0.0018 0.0563 2.881 -2.489 7.655
O11 -0.0400 -0.1374 -0.0364 3.284 1.803 6.153
O12 0.0223 0.0595 -0.0072 -0.469 -1.227 -0.219
H13 0.0107 -0.0051 0.0096 -2.643 -4.104 -3.171
H14 0.0371 0.0156 0.0513 -3.997 -3.239 -6.407
H15 -0.0957 0.1307 0.0450 -3.585 3.037 -5.724
H16 -0.0009 0.0023 0.0136 -0.826 2.256 -6.919
H17 0.0050 0.0225 0.0619 -3.352 0.688 -8.212
H18 0.0059 -0.0211 0.0423 0.153 4.451 -2.825
H19 -0.0009 -0.0100 -0.0152 1.923 4.199 2.229
H20 -0.0080 0.0009 -0.0010 1.109 -3.317 8.234
H21 0.0201 -0.0261 -0.0150 4.029 -3.987 7.092
H22 -0.0128 -0.0101 -0.0189 3.817 -1.582 9.341

## O=C(C[N+](=O)[O-])/N=C\C1CC1

Energy above the relaxed shape: 0.2972 hartree

atom Fx Fy Fz x y z
O1 0.0512 0.0182 -0.0841 -4.594 1.598 2.103
C2 -0.0103 -0.0329 0.0653 -3.273 1.742 0.037
C3 -0.0921 0.0227 0.0504 -2.447 4.046 -1.455
N4 0.0158 0.0070 0.1268 -0.099 3.828 -2.766
O5 0.0095 -0.0182 -0.0032 1.742 3.496 -1.377
O6 0.0119 0.0290 -0.1369 -0.084 4.606 -4.774
N7 0.0626 -0.1152 0.0017 -2.463 -0.280 -1.310
C8 -0.1137 0.4621 0.2301 -0.504 -2.212 -0.793
C9 0.0590 -0.1273 -0.1073 1.016 -1.517 1.375
C10 -0.0102 -0.1014 0.1102 1.929 -3.993 2.300
C11 -0.0870 0.1238 0.2819 3.955 -2.656 0.983
H12 0.0159 -0.0174 -0.0300 -2.568 5.645 0.013
H13 0.0163 0.0023 0.0070 -4.005 4.337 -2.843
H14 0.0119 -0.3070 -0.2254 -0.485 -3.484 -1.702
H15 -0.0291 0.0812 0.0699 0.477 -0.515 2.799
H16 0.0251 0.0568 0.0057 1.071 -6.022 1.639
H17 0.0083 0.0217 -0.0837 1.867 -4.406 4.906
H18 0.0043 -0.0029 0.0053 5.346 -1.502 1.888
H19 0.0506 -0.1024 -0.2839 4.178 -3.270 -0.496

## CC(C)(C)CC(=O)CP(=O)(O)O

Energy above the relaxed shape: 0.2973 hartree

atom Fx Fy Fz x y z
C1 0.1573 0.0615 -0.0318 -5.438 -0.538 -2.167
C2 -0.1572 0.0432 0.0284 -2.341 -0.953 -1.087
C3 0.0126 -0.1579 -0.0759 -0.589 -0.091 -2.950
C4 -0.0362 -0.0110 -0.0674 -2.346 -3.668 0.019
C5 -0.0105 -0.0831 0.0357 -2.296 1.236 0.983
C6 -0.0295 0.1496 -0.0772 0.250 0.643 2.063
O7 0.0169 -0.1084 0.1260 0.477 -0.457 3.884
C8 0.0375 -0.0175 0.0318 2.279 2.556 1.329
P9 -0.0670 0.0240 0.1990 5.349 1.108 1.331
O10 0.0197 -0.1291 -0.1457 5.638 -1.033 -0.048
O11 -0.0773 0.0059 0.0235 5.583 -0.088 4.310
O12 0.1249 0.0693 -0.1048 7.425 2.961 1.824
H13 -0.0056 0.0239 0.0038 -5.553 1.219 -3.123
H14 -0.0129 -0.0805 -0.0773 -5.556 -1.785 -3.503
H15 -0.0922 -0.0187 0.1114 -6.505 -0.884 -0.789
H16 0.0077 0.0594 -0.0148 -0.919 1.631 -3.699
H17 0.0027 0.0447 0.0464 -0.903 -1.643 -4.906
H18 0.0311 0.0298 -0.0042 1.103 -1.101 -2.416
H19 0.0399 -0.0233 0.0180 -0.496 -3.933 0.568
H20 0.0135 0.0152 -0.0174 -3.710 -4.157 1.572
H21 0.0146 0.0361 0.0507 -2.814 -5.085 -1.805
H22 0.0013 0.0221 -0.0212 -2.548 3.117 0.419
H23 0.0199 0.0042 -0.0212 -3.747 0.814 2.531
H24 0.0011 -0.0065 0.0024 2.179 4.106 2.698
H25 -0.0195 0.0248 -0.0613 2.202 3.374 -0.393
H26 0.0736 0.0266 -0.0490 3.766 -0.658 5.203
H27 -0.0663 -0.0042 0.0919 8.832 3.055 -0.153

## OCC[C@H](Br)c1ccco1

Energy above the relaxed shape: 0.3922 hartree

atom Fx Fy Fz x y z
O1 0.0559 -0.1086 -0.0960 -2.678 -2.019 -4.886
C2 0.1379 0.4316 0.0250 -0.613 -4.138 -3.635
C3 0.3297 -0.0634 -0.1366 -0.646 -2.314 -0.989
C4 -0.0868 0.0890 -0.0644 0.702 0.185 -1.024
Br5 -0.0149 -0.0080 0.0099 4.071 0.368 -2.649
C6 -0.0267 -0.0479 -0.1644 0.675 1.747 1.482
C7 -0.1109 0.2081 -0.1736 -0.299 3.722 2.454
C8 -0.0700 0.1279 0.0227 0.239 4.129 4.891
C9 0.1608 -0.2239 0.1324 0.956 1.992 5.397
O10 0.0625 -0.0817 0.1754 1.466 0.465 3.210
H11 -0.0286 0.0596 0.0784 -2.343 -3.048 -6.834
H12 -0.1512 -0.2940 0.0120 -1.381 -5.540 -3.591
H13 -0.0315 -0.0208 0.0097 1.279 -3.693 -4.565
H14 -0.2449 -0.0311 0.1594 -1.918 -2.628 -0.017
H15 -0.0290 0.0126 -0.0251 0.898 -3.441 0.334
H16 0.0544 -0.0217 0.0450 -0.826 1.349 -2.613
H17 0.0321 -0.0497 0.0500 -1.340 5.359 0.952
H18 0.0048 0.0010 -0.0055 -0.364 5.593 6.173
H19 -0.0439 0.0209 -0.0543 2.166 1.162 7.243

## C=C(CO/C=C/OC(F)(F)F)OC(C)=O

Energy above the relaxed shape: 0.4373 hartree

atom Fx Fy Fz x y z
C1 0.1513 0.1240 -0.0090 -2.482 0.116 -2.907
C2 0.0137 -0.0290 0.0714 -1.647 2.242 -1.507
C3 -0.0912 -0.1422 -0.2059 1.138 3.458 -0.669
O4 -0.0268 0.0542 0.0522 2.908 2.222 -3.388
C5 -0.1264 0.1050 0.1016 4.072 0.014 -2.941
C6 -0.1242 -0.0692 0.1420 3.511 -1.454 -1.162
O7 0.1075 -0.0820 -0.0097 4.367 -3.814 -0.957
C8 -0.0671 0.1050 -0.0940 3.306 -6.188 -1.021
F9 0.0069 0.0073 -0.0280 1.797 -6.341 -3.144
F10 0.0806 -0.0371 0.0116 4.477 -8.220 -1.065
F11 -0.0740 -0.0153 0.1158 1.695 -6.192 0.650
O12 0.0456 -0.0208 -0.0055 -3.237 3.136 0.681
C13 -0.0742 -0.0832 0.0374 -2.415 2.176 2.975
C14 0.3265 -0.0375 0.1134 -4.760 3.457 5.218
O15 -0.0201 0.1011 -0.0309 -1.372 0.042 3.436
H16 -0.1098 -0.0216 -0.0034 -4.309 0.059 -2.911
H17 -0.0152 -0.0414 0.0121 -1.329 0.695 -4.660
H18 0.0654 -0.0565 0.1312 1.893 2.793 0.776
H19 0.0060 0.1468 -0.0340 1.060 5.130 -1.243
H20 0.1409 -0.0604 -0.1718 5.070 -0.423 -4.228
H21 0.0559 0.0210 -0.0620 1.721 -1.400 0.651
H22 -0.1717 0.0138 -0.0920 -6.225 3.507 4.325
H23 -0.0441 0.0193 -0.0326 -4.033 2.093 6.831
H24 -0.0553 -0.0014 -0.0097 -3.249 4.997 5.685